## Calculated geometry (gas phase, Å, at the energy minimum)

41
C18H21NS
C 4.9869 -1.9971 -0.7509
C -4.0524 2.2196 -0.6307
H 2.8545 -0.3724 2.4189
H -4.9201 -0.5811 0.4605
H 2.8167 -1.9843 -3.3483
H 4.8987 -3.0933 -2.5979
N -0.8704 0.4016 1.3900
C 2.5326 0.6119 0.5257
H 5.8992 -2.4725 -0.4186
H -4.7160 1.6222 1.3209
H 4.8224 -0.7684 0.9966
C -2.4677 0.2777 -0.3984
C 3.2000 -0.4051 -0.3619
H -4.3442 3.3287 1.1970
H -1.9672 2.9339 1.1655
H -2.1519 -1.3007 -1.8172
H 1.5474 0.8047 2.4257
C -3.7096 0.8000 -1.0716
C -4.0153 2.3382 0.8846
C 4.4260 -2.3462 -1.9762
C -1.7836 -0.8192 -0.9196
S -5.1076 -0.3669 -0.8462
H 1.4628 -1.9349 1.0863
C -2.6047 2.0739 1.3920
C 4.3781 -1.0356 0.0457
H -3.3093 2.8994 -1.0603
H -3.5621 0.7803 -2.1528
H 0.6897 -1.4889 2.6028
H 1.7012 1.0702 -0.0135
H 3.2383 1.4125 0.7573
C -0.2221 -0.6482 0.8834
C 2.0156 0.0157 1.8376
H 1.7386 -0.2804 -1.9222
H -0.0928 -2.1265 -0.6742
C 2.6509 -0.7611 -1.5923
C -0.6489 -1.2859 -0.2833
H -2.5797 1.9513 2.4742
C 1.0016 -1.1078 1.6283
C -1.9661 0.8604 0.7684
C 3.2571 -1.7235 -2.3958
H -5.0265 2.4979 -1.0296

Structure: S[C@H]1CCCc2nc(CCCc3ccccc3)ccc21